Calculated conformers (gas phase, atoms numbered as in the SMILES, hydrogens last, machine-learned potential, ±0.1 kcal/mol):

CN[C@@H]1SCCC[C@@H]1OC[C@H]1CCCC[C@H]1CN:

conformer: shape | relative energy (kcal/mol)
1: C1-N2-C3-S4 -66°; C7-C8-O9-C10 74°; C8-O9-C10-C11 -168°; O9-C10-C11-C12 158°; C15-C16-C17-N18 46°; N2 on C3 equatorial; O9 on C8 axial; C10 on C11 axial; C17 on C16 equatorial; hydrogen bond N2-H···N18 2.28 Å; hydrogen bond N18-H···O9 2.23 Å | 0.00
2: C1-N2-C3-S4 -68°; C7-C8-O9-C10 -45°; C8-O9-C10-C11 -172°; O9-C10-C11-C12 -71°; C15-C16-C17-N18 -174°; N2 on C3 axial; O9 on C8 equatorial; C10 on C11 axial; C17 on C16 equatorial | 1.98
3: C1-N2-C3-S4 -90°; C7-C8-O9-C10 78°; C8-O9-C10-C11 175°; O9-C10-C11-C12 -65°; C15-C16-C17-N18 -173°; N2 on C3 equatorial; O9 on C8 axial; C10 on C11 axial; C17 on C16 equatorial | 3.67
4: C1-N2-C3-S4 -73°; C7-C8-O9-C10 128°; C8-O9-C10-C11 78°; O9-C10-C11-C12 53°; C15-C16-C17-N18 -70°; hydrogen bond N2-H···O9 2.27 Å | 4.70
5: C1-N2-C3-S4 -80°; C7-C8-O9-C10 160°; C8-O9-C10-C11 -174°; O9-C10-C11-C12 53°; C15-C16-C17-N18 48°; N2 on C3 equatorial; O9 on C8 axial; C10 on C11 axial; C17 on C16 equatorial | 4.82

CN[C@@H]1SCCc2cc3c(c(C(=O)c4nncs4)c21)N[C@@H](NN)N3:

1: C1-N2-C3-S4 -63°; C10-C11-C12-O13 110°; C11-C12-C14-N15 -1°; N20-C21-N22-N23 42°; C21-N22-N23-H39 83° | 0.00
2: C1-N2-C3-S4 -59°; C10-C11-C12-O13 -41°; C11-C12-C14-N15 -10°; N20-C21-N22-N23 44°; C21-N22-N23-H39 82°; hydrogen bond N20-H···O13 2.24 Å | 0.02
3: C1-N2-C3-S4 -64°; C10-C11-C12-O13 111°; C11-C12-C14-N15 0°; N20-C21-N22-N23 55°; C21-N22-N23-H39 165° | 0.04
4: C1-N2-C3-S4 -70°; C10-C11-C12-O13 131°; C11-C12-C14-N15 -8°; N20-C21-N22-N23 171°; C21-N22-N23-H39 -100° | 5.75
5: C1-N2-C3-S4 -164°; C10-C11-C12-O13 123°; C11-C12-C14-N15 -15°; N20-C21-N22-N23 -176°; C21-N22-N23-H39 89° | 7.59

CN[C@@H]1SCCc2cc3c(c(C(=O)c4nncs4)c21)N[C@H](NN)N3:

1: C1-N2-C3-S4 -63°; C10-C11-C12-O13 117°; C11-C12-C14-N15 11°; N20-C21-N22-N23 66°; C21-N22-N23-H39 -80°; hydrogen bond N20-H···N15 2.26 Å | 0.00
2: C1-N2-C3-S4 -72°; C10-C11-C12-O13 -100°; C11-C12-C14-N15 -14°; N20-C21-N22-N23 57°; C21-N22-N23-H39 143° | 3.70
3: C1-N2-C3-S4 -74°; C10-C11-C12-O13 100°; C11-C12-C14-N15 -9°; N20-C21-N22-N23 178°; C21-N22-N23-H39 -160° | 4.23
4: C1-N2-C3-S4 -67°; C10-C11-C12-O13 -44°; C11-C12-C14-N15 159°; N20-C21-N22-N23 -174°; C21-N22-N23-H39 -153° | 4.28
5: C1-N2-C3-S4 -170°; C10-C11-C12-O13 131°; C11-C12-C14-N15 0°; N20-C21-N22-N23 -52°; C21-N22-N23-H39 -162°; hydrogen bond N20-H···N15 2.14 Å | 6.19

CN[C@@H]1SCOC[C@@H]1Sc1cc(C)cnc1Br:

1: C1-N2-C3-S4 -77°; C7-C8-S9-C10 -176°; C8-S9-C10-C11 108°; N2 on C3 axial; S9 on C8 equatorial | 0.00
2: C1-N2-C3-S4 -63°; C7-C8-S9-C10 129°; C8-S9-C10-C11 -62°; N2 on C3 equatorial; S9 on C8 axial | 1.98
3: C1-N2-C3-S4 -57°; C7-C8-S9-C10 -60°; C8-S9-C10-C11 78°; N2 on C3 equatorial; S9 on C8 axial | 2.00
4: C1-N2-C3-S4 -169°; C7-C8-S9-C10 137°; C8-S9-C10-C11 118°; N2 on C3 equatorial; S9 on C8 axial | 2.62
5: C1-N2-C3-S4 -167°; C7-C8-S9-C10 146°; C8-S9-C10-C11 112°; N2 on C3 equatorial; S9 on C8 axial | 3.51

CN[C@@H]1SCOC[C@H]1Sc1cc(C)cnc1Br:

1: C1-N2-C3-S4 -63°; C7-C8-S9-C10 -41°; C8-S9-C10-C11 116°; N2 on C3 equatorial; S9 on C8 equatorial | 0.00
2: C1-N2-C3-S4 -70°; C7-C8-S9-C10 -157°; C8-S9-C10-C11 66°; N2 on C3 equatorial; S9 on C8 equatorial | 0.56
3: C1-N2-C3-S4 -69°; C7-C8-S9-C10 -96°; C8-S9-C10-C11 116°; N2 on C3 axial; S9 on C8 axial | 1.21
4: C1-N2-C3-S4 -71°; C7-C8-S9-C10 113°; C8-S9-C10-C11 102°; N2 on C3 equatorial; S9 on C8 equatorial | 1.50
5: C1-N2-C3-S4 -65°; C7-C8-S9-C10 96°; C8-S9-C10-C11 -69°; N2 on C3 equatorial; S9 on C8 equatorial | 2.01

CN[C@@H]1SCSC[C@@]1(/C=N/O)OC:

1: C1-N2-C3-S4 -68°; C7-C8-C9-N10 94°; C9-N10-O11-H24 180°; C7-C8-O12-C13 180° | 0.00
2: C1-N2-C3-S4 -67°; C7-C8-C9-N10 6°; C9-N10-O11-H24 178°; C7-C8-O12-C13 -71° | 0.97
3: C1-N2-C3-S4 -64°; C7-C8-C9-N10 -148°; C9-N10-O11-H24 -177°; C7-C8-O12-C13 76°; N2 on C3 equatorial; C9 on C8 axial; O12 on C8 equatorial; hydrogen bond N2-H···N10 2.22 Å | 1.43
4: C1-N2-C3-S4 -129°; C7-C8-C9-N10 34°; C9-N10-O11-H24 177°; C7-C8-O12-C13 -142°; N2 on C3 equatorial; C9 on C8 axial; O12 on C8 equatorial | 2.15
5: C1-N2-C3-S4 -75°; C7-C8-C9-N10 8°; C9-N10-O11-H24 178°; C7-C8-O12-C13 -56° | 2.51